A distorted molecule: calculated positions (bohr) and forces (hartree/bohr, ±0.00018); atoms in the order of the SMILES, hydrogens last

OCc1nccc(-c2cccs2)n1

Energy above the relaxed shape: 0.0206 hartree

21
positions, forces
O -2.437 -7.911 -1.513 -0.0003 0.0000 -0.0004
C -2.743 -5.329 -2.033 -0.0001 0.0000 0.0002
C -0.914 -3.702 -0.583 0.0000 -0.0007 -0.0001
N 0.776 -4.895 0.843 0.0000 0.0003 0.0003
C 2.394 -3.418 2.111 -0.0004 0.0000 -0.0004
C 2.333 -0.818 1.956 -0.0001 -0.0006 0.0001
C 0.481 0.248 0.397 0.0003 -0.0008 0.0000
C 0.218 2.967 0.063 0.0030 -0.0026 0.0025
C 1.619 4.886 1.109 0.0569 -0.0107 0.0466
C 0.797 7.306 0.323 0.0025 0.0018 0.0020
C -1.212 7.166 -1.303 0.0006 -0.0003 0.0004
S -2.110 4.125 -1.886 0.0002 0.0001 0.0001
N -1.143 -1.212 -0.872 0.0001 0.0009 0.0001
H -0.990 -8.034 -0.410 0.0003 0.0000 0.0004
H -2.464 -4.954 -4.045 -0.0002 0.0000 -0.0001
H -4.659 -4.727 -1.556 0.0003 -0.0001 -0.0001
H 3.773 -4.375 3.278 0.0001 0.0000 0.0000
H 3.657 0.328 2.996 0.0000 0.0001 0.0000
H 3.490 4.520 2.644 -0.0632 0.0126 -0.0518
H 1.644 9.059 0.925 -0.0001 -0.0001 0.0000
H -2.202 8.708 -2.190 0.0001 0.0000 0.0003